Relaxed molecules, computed positions (Å). Atoms in no particular order

| atom | x (Å) | y (Å) | z (Å) |
| --- | --- | --- | --- |
| H1 | 0.418 | 2.100 | -0.710 |
| H2 | -1.134 | 1.983 | 0.147 |
| C3 | -0.582 | 0.348 | -2.438 |
| C4 | -1.223 | 1.713 | -2.107 |
| H5 | -0.267 | -2.364 | 1.468 |
| C6 | -0.566 | 1.627 | -0.712 |
| H7 | 0.396 | 0.475 | -2.903 |
| H8 | -2.306 | 1.634 | -2.036 |
| C9 | 0.921 | -0.545 | 1.105 |
| C10 | -0.969 | -0.848 | 2.729 |
| H11 | -1.325 | -0.398 | -0.538 |
| C12 | 0.817 | -0.587 | -0.416 |
| H13 | -1.162 | -0.366 | -3.019 |
| H14 | -0.894 | 0.181 | 3.060 |
| C15 | 2.257 | -1.061 | 1.600 |
| H16 | -1.726 | -1.465 | 3.192 |
| C17 | -0.432 | 0.101 | -0.920 |
| H18 | 2.397 | -0.999 | 2.694 |
| C19 | -0.165 | -1.330 | 1.784 |
| H20 | 1.699 | -0.106 | -0.844 |
| O21 | 3.119 | -1.521 | 0.893 |
| H22 | -0.969 | 2.562 | -2.737 |
| H23 | 0.853 | 0.492 | 1.456 |
| H24 | 0.845 | -1.628 | -0.749 |

SMILES: C=C[C@@H](C=O)CC1CCC1


| atom | x (Å) | y (Å) | z (Å) |
| --- | --- | --- | --- |
| H1 | -0.578 | 1.036 | -1.582 |
| C2 | -0.440 | -2.675 | 0.294 |
| C3 | -0.045 | 1.960 | -1.344 |
| H4 | -0.189 | 1.744 | 2.437 |
| H5 | 1.858 | 1.136 | 1.255 |
| C6 | 0.517 | -1.635 | 0.496 |
| C7 | -1.652 | -2.105 | 0.507 |
| Si8 | 0.388 | 1.210 | 1.199 |
| H9 | -2.656 | -2.486 | 0.474 |
| O10 | -0.119 | 2.256 | 0.027 |
| C11 | 1.347 | 1.812 | -1.808 |
| H12 | -0.253 | -3.701 | 0.030 |
| C13 | -0.177 | -0.506 | 0.822 |
| O14 | -1.524 | -0.796 | 0.824 |
| N15 | 2.443 | 1.679 | -2.150 |
| H16 | 1.588 | -1.708 | 0.411 |
| H17 | -0.509 | 2.776 | -1.893 |

SMILES: N#CCO[SiH2]c1ccco1


| atom | x (Å) | y (Å) | z (Å) |
| --- | --- | --- | --- |
| H1 | 1.624 | -2.998 | 0.529 |
| H2 | 0.933 | 1.085 | 1.710 |
| H3 | 1.114 | 2.040 | -2.709 |
| N4 | 0.059 | 2.629 | -0.983 |
| H5 | -1.732 | -2.233 | 1.515 |
| C6 | -1.116 | 2.333 | -0.277 |
| H7 | -1.615 | 3.179 | 0.170 |
| C8 | -1.580 | 1.085 | -0.168 |
| H9 | -2.493 | 0.914 | 0.384 |
| C10 | 0.042 | 0.407 | -1.879 |
| C11 | -0.836 | -0.088 | -0.757 |
| C12 | 1.435 | 0.224 | 1.266 |
| Si13 | 0.191 | -0.977 | 0.567 |
| H14 | -0.404 | -2.148 | 2.670 |
| H15 | 0.150 | 3.585 | -1.275 |
| H16 | -1.553 | -0.819 | -1.148 |
| H17 | 2.050 | -0.246 | 2.036 |
| C18 | -0.955 | -1.581 | 1.917 |
| H19 | -1.443 | -0.746 | 2.421 |
| H20 | 0.360 | -3.111 | -0.695 |
| C21 | 1.068 | -2.429 | -0.219 |
| H22 | 2.095 | 0.594 | 0.482 |
| H23 | 1.777 | -2.096 | -0.978 |
| C24 | 0.455 | 1.677 | -1.934 |
| H25 | 0.375 | -0.282 | -2.642 |

SMILES: C[Si](C)(C)C1C=CNC=C1


| atom | x (Å) | y (Å) | z (Å) |
| --- | --- | --- | --- |
| H1 | 0.082 | 1.973 | 2.319 |
| C2 | 1.685 | 0.664 | 1.715 |
| C3 | -0.186 | -0.588 | -1.429 |
| O4 | 1.864 | 0.605 | 4.525 |
| C5 | -0.350 | -1.926 | -3.444 |
| N6 | -1.505 | -1.057 | -6.636 |
| C7 | -0.872 | -0.832 | -4.132 |
| H8 | 0.395 | -2.646 | -1.573 |
| C9 | 0.850 | 1.035 | 4.041 |
| H10 | -1.799 | -0.887 | 0.760 |
| C11 | -1.054 | 0.385 | -3.471 |
| C12 | -0.712 | 0.498 | -2.134 |
| C13 | 1.292 | 0.577 | 0.245 |
| H14 | -0.287 | -1.017 | 2.718 |
| H15 | 2.461 | 1.416 | 1.858 |
| H16 | 2.161 | 0.325 | -0.363 |
| H17 | -1.461 | 1.229 | -4.010 |
| H18 | 0.937 | 1.554 | -0.099 |
| C19 | -0.012 | -1.796 | -2.103 |
| C20 | -1.222 | -0.956 | -5.517 |
| H21 | -1.509 | 0.222 | 2.976 |
| C22 | -1.024 | -0.132 | 0.901 |
| H23 | -0.857 | 1.447 | -1.634 |
| H24 | 0.185 | 1.570 | 5.702 |
| H25 | -0.211 | -2.865 | -3.958 |
| O26 | -0.120 | 1.610 | 4.787 |
| H27 | 2.110 | -0.286 | 2.045 |
| C28 | 0.189 | -0.462 | 0.025 |
| C29 | -0.641 | -0.042 | 2.372 |
| C30 | 0.477 | 0.988 | 2.583 |
| H31 | 0.579 | -1.433 | 0.350 |
| H32 | -1.449 | 0.824 | 0.578 |

SMILES: N#Cc1ccc([C@H]2CC[C@H](C(=O)O)CC2)cc1